## Bond strengths, calculated (isolated molecules, 298.15 K, machine-learned potential, ±2 kJ/mol)

### Nc1ccnc(C2CC2)n1

bond: radicals formed; bond dissociation enthalpy (kJ/mol)
C-H: Nc1[c]cnc(C2CC2)n1 + hydrogen atom ([H]); 480
C-C: Nc1ccn[c]n1 + [CH]1CC1; 473
C-H: Nc1ccnc(C2[CH]C2)n1 + hydrogen atom ([H]); 456
C-H: Nc1c[c]nc(C2CC2)n1 + hydrogen atom ([H]); 446
C-N: amino radical ([NH2]) + [c]1ccnc(C2CC2)n1; 446
C-H: Nc1ccnc([C]2CC2)n1 + hydrogen atom ([H]); 435
N-H: [NH]c1ccnc(C2CC2)n1 + hydrogen atom ([H]); 418

### C=CC(SC#N)C(C)C

C-H: [CH]=CC(SC#N)C(C)C + hydrogen atom ([H]); 466
C-H: C=[C]C(SC#N)C(C)C + hydrogen atom ([H]); 451
C-S: C=CC([S])C(C)C + [C]#N; 427
C-H: [CH2]C(C)C(C=C)SC#N + hydrogen atom ([H]); 427
C-C: vinyl radical ([CH]=C) + CC(C)[CH]SC#N; 402
C-H: C=CC(SC#N)[C](C)C + hydrogen atom ([H]); 399
C-C: C=CC([CH]C)SC#N + methyl radical ([CH3]); 363
C-H: C=C[C](SC#N)C(C)C + hydrogen atom ([H]); 352
C-C: C=C[CH]SC#N + isopropyl radical (C[CH]C); 306
C-S: C=C[CH]C(C)C + N#C[S]; 241

### CS(=O)(=O)CC(=O)NCCN

N-H: CS(=O)(=O)CC(=O)[N]CCN + hydrogen atom ([H]); 465
C-H: [CH2]S(=O)(=O)CC(=O)NCCN + hydrogen atom ([H]); 437
C-N: CS(=O)(=O)C[C]=O + [NH]CCN; 432
C-H: CS(=O)(=O)[CH]C(=O)NCCN + hydrogen atom ([H]); 427
C-N: CS(=O)(=O)CC([NH])=O + [CH2]CN; 426
N-H: CS(=O)(=O)CC(=O)NCC[NH] + hydrogen atom ([H]); 423
C-H: CS(=O)(=O)CC(=O)N[CH]CN + hydrogen atom ([H]); 391
C-C: [CH2]S(C)(=O)=O + NCCN[C]=O; 385
C-H: CS(=O)(=O)CC(=O)NC[CH]N + hydrogen atom ([H]); 380
C-N: [CH2]CNC(=O)CS(C)(=O)=O + amino radical ([NH2]); 372
C-C: [CH2]NC(=O)CS(C)(=O)=O + [CH2]N; 328
C-S: methyl radical ([CH3]) + NCCNC(=O)C[S](=O)=O; 314
C-S: C[S](=O)=O + [CH2]C(=O)NCCN; 294